**Proton affinities of CC(C)C(F)CCN (computed, isolated molecules, 298.15 K, ±1.9 kJ/mol)**

ion formed: atom, proton affinity (kJ/mol)
CC(C)C(F)CC[NH3+]: N, 942